Calculated tautomeric equilibria (isolated molecules, 298.15 K, ±1.5 kJ/mol)

{"tautomer_a": "COC=CCC(=N)O", "tautomer_b": "COC=CCC(N)=O", "delta_h_a_to_b_kj_per_mol": -46.0, "delta_g_a_to_b_kj_per_mol": -48.0}
{"tautomer_a": "COC=CC=C(N)O", "tautomer_b": "COC=CCC(N)=O", "delta_h_a_to_b_kj_per_mol": -74.6, "delta_g_a_to_b_kj_per_mol": -75.7}